Conformers of OC[C@@H]1CCN[C@@H]2[C@H](CCc3ccccc3)CN[C@@H]12, computed (isolated molecules, atoms numbered as in the SMILES, hydrogens last, machine-learned potential, ±0.4 kJ/mol):

conformer	shape	relative energy (kJ/mol)
1	H20-O1-C2-C3 -31°; O1-C2-C3-C4 -171°; C7-C8-C9-C10 79°; C8-C9-C10-C11 59°; C9-C10-C11-C12 68°; C2 on C3 equatorial; C8 on C7 equatorial; N18 on C19 equatorial; hydrogen bond O1-H···N18 2.05 Å	0.0
2	H20-O1-C2-C3 -68°; O1-C2-C3-C4 -62°; C7-C8-C9-C10 158°; C8-C9-C10-C11 63°; C9-C10-C11-C12 75°; C2 on C3 equatorial; C8 on C7 equatorial; N18 on C19 equatorial	8.0
3	H20-O1-C2-C3 -66°; O1-C2-C3-C4 66°; C7-C8-C9-C10 81°; C8-C9-C10-C11 174°; C9-C10-C11-C12 84°; C2 on C3 equatorial; C8 on C7 equatorial; N18 on C19 equatorial	9.5
4	H20-O1-C2-C3 -24°; O1-C2-C3-C4 -172°; C7-C8-C9-C10 -67°; C8-C9-C10-C11 89°; C9-C10-C11-C12 45°; C2 on C3 equatorial; C8 on C7 equatorial; N18 on C19 equatorial; hydrogen bond O1-H···N18 2.08 Å	9.6
5	H20-O1-C2-C3 -64°; O1-C2-C3-C4 67°; C7-C8-C9-C10 165°; C8-C9-C10-C11 66°; C9-C10-C11-C12 -105°; C2 on C3 equatorial; C8 on C7 equatorial; N18 on C19 equatorial	9.9